# Bonds broken and formed (computed, isolated molecules, 298.15 K, bond dissociation enthalpies in kJ/mol, ±2 kJ/mol)

CCCN(C)C(=O)CF + S -> CN(CS)C(=O)CF + CC: ΔH 12 kJ/mol
  broken: C-C in CCCN(C)C(=O)CF 344, S-H in S 380
  formed: C-S in CN(CS)C(=O)CF 289, C-H in CC 423

COCCC(=O)C=[N+]=[N-] + F -> [N-]=[N+]=CC(=O)CF + COC: ΔH 80 kJ/mol
  broken: C-C in COCCC(=O)C=[N+]=[N-] 333, F-H in F 570
  formed: C-F in [N-]=[N+]=CC(=O)CF 421, C-H in COC 402

C=CC(O)C(F)(F)F + F -> OC(F)C(F)(F)F + C=C: ΔH 37 kJ/mol
  broken: C-C in C=CC(O)C(F)(F)F 407, F-H in F 570
  formed: C-F in OC(F)C(F)(F)F 478, C-H in C=C 462

CO[SiH2]C#N + CCl -> CCO[SiH2]C#N + Cl: ΔH -45 kJ/mol
  broken: C-H in CO[SiH2]C#N 411, C-Cl in CCl 350
  formed: C-C in CCO[SiH2]C#N 375, H-Cl in Cl 431

C#CCC(=O)C=CCC + O -> C#CO + CCC=CC(C)=O: ΔH 74 kJ/mol
  broken: C-C in C#CCC(=O)C=CCC 493, O-H in O 496
  formed: C-O in C#CO 512, C-H in CCC=CC(C)=O 403